**Conformers (computed, gas phase, atoms numbered as in the SMILES, hydrogens last, ±0.1 kcal/mol)**

CO[C@@](O)(CCl)[Si](C)(C)C

conformer  shape                                                                      ΔE (kcal/mol)
1          C1-O2-C3-O4 -63°; O2-C3-O4-H14 -65°; O2-C3-C5-Cl6 58°; O2-C3-Si7-C8 -41°   0.00
2          C1-O2-C3-O4 65°; O2-C3-O4-H14 56°; O2-C3-C5-Cl6 68°; O2-C3-Si7-C8 -157°    1.34
3          C1-O2-C3-O4 -167°; O2-C3-O4-H14 58°; O2-C3-C5-Cl6 -58°; O2-C3-Si7-C8 43°   2.33
4          C1-O2-C3-O4 -59°; O2-C3-O4-H14 -59°; O2-C3-C5-Cl6 -77°; O2-C3-Si7-C8 -55°  2.93

CONC(=O)NCO

conformer  shape                                                                                                                    ΔE (kcal/mol)
1          C1-O2-N3-C4 129°; O2-N3-C4-O5 162°; N3-C4-N6-C7 -170°; C4-N6-C7-O8 64°; N6-C7-O8-H16 -68°                                0.00
2          C1-O2-N3-C4 95°; O2-N3-C4-O5 -18°; N3-C4-N6-C7 169°; C4-N6-C7-O8 -63°; N6-C7-O8-H16 69°                                  2.92
3          C1-O2-N3-C4 98°; O2-N3-C4-O5 -29°; N3-C4-N6-C7 -180°; C4-N6-C7-O8 65°; N6-C7-O8-H16 -69°                                 3.65
4          C1-O2-N3-C4 145°; O2-N3-C4-O5 140°; N3-C4-N6-C7 -6°; C4-N6-C7-O8 95°; N6-C7-O8-H16 -62°; hydrogen bond O8-H···O2 2.11 Å  4.20

16
CONC(=O)NCO conformer 1, 0.00 kcal/mol
C 2.60 -0.03 0.85
O 1.35 0.58 1.14
N 0.85 1.17 -0.04
C -0.46 0.80 -0.36
O -1.10 1.48 -1.15
N -0.92 -0.34 0.20
C -2.18 -0.86 -0.27
O -2.14 -1.26 -1.61
H 3.32 0.72 0.52
H 2.49 -0.79 0.08
H 2.93 -0.47 1.78
H 0.94 2.17 0.01
H -0.29 -0.88 0.76
H -2.94 -0.10 -0.12
H -2.41 -1.74 0.32
H -2.03 -0.45 -2.13

16
CONC(=O)NCO conformer 2, 2.92 kcal/mol
C 1.40 1.96 -1.55
O 1.93 1.11 -0.54
N 0.94 0.86 0.41
C 0.24 -0.33 0.19
O 0.23 -0.92 -0.87
N -0.49 -0.72 1.29
C -1.43 -1.80 1.07
O -2.46 -1.48 0.17
H 1.07 2.90 -1.12
H 2.22 2.13 -2.24
H 0.58 1.47 -2.07
H 1.37 0.91 1.32
H -0.80 0.02 1.90
H -1.90 -2.03 2.02
H -0.86 -2.66 0.72
H -2.04 -1.41 -0.69

16
CONC(=O)NCO conformer 3, 3.65 kcal/mol
C -0.13 0.08 -2.96
O 0.53 0.84 -1.96
N -0.30 0.93 -0.84
C -0.01 0.00 0.16
O 0.48 -1.08 -0.08
N -0.43 0.38 1.41
C -0.15 -0.55 2.49
O 1.22 -0.72 2.74
H -1.06 0.56 -3.25
H 0.56 0.06 -3.80
H -0.32 -0.93 -2.61
H -0.33 1.90 -0.54
H -0.42 1.36 1.64
H -0.61 -1.49 2.23
H -0.59 -0.15 3.39
H 1.58 -1.18 1.97

16
CONC(=O)NCO conformer 4, 4.20 kcal/mol
C -0.43 -0.29 2.07
O 0.27 -0.76 0.92
N -0.68 -1.20 -0.03
C -0.30 -0.97 -1.37
O -0.53 -1.83 -2.20
N 0.23 0.24 -1.68
C 0.36 1.39 -0.83
O 1.60 1.49 -0.19
H -1.01 -1.09 2.52
H -1.09 0.54 1.81
H 0.34 0.04 2.76
H -0.77 -2.21 0.07
H 0.54 0.30 -2.63
H -0.46 1.38 -0.12
H 0.27 2.27 -1.46
H 1.67 0.71 0.37

O[C@@H](S)[C@@H](O)C1CCCC1

conformer  shape                                                                                                                        ΔE (kcal/mol)
1          H11-O1-C2-S3 -79°; O1-C2-S3-H13 -40°; O1-C2-C4-O5 -52°; C2-C4-O5-H15 -62°; C2-C4-C6-C7 62°; hydrogen bond O1-H···O5 2.21 Å   0.00
2          H11-O1-C2-S3 -82°; O1-C2-S3-H13 180°; O1-C2-C4-O5 -55°; C2-C4-O5-H15 -59°; C2-C4-C6-C7 61°; hydrogen bond O1-H···O5 2.24 Å   0.77
3          H11-O1-C2-S3 30°; O1-C2-S3-H13 76°; O1-C2-C4-O5 -55°; C2-C4-O5-H15 50°; C2-C4-C6-C7 174°; hydrogen bond O5-H···O1 2.23 Å     1.43
4          H11-O1-C2-S3 -81°; O1-C2-S3-H13 -40°; O1-C2-C4-O5 -49°; C2-C4-O5-H15 -66°; C2-C4-C6-C7 173°; hydrogen bond O1-H···O5 2.19 Å  1.51
5          H11-O1-C2-S3 31°; O1-C2-S3-H13 -92°; O1-C2-C4-O5 -64°; C2-C4-O5-H15 54°; C2-C4-C6-C7 60°                                     1.92

C[C@@H](c1ccccc1)c1cccc(S(=O)(=O)N[C@@H]2CCS2)c1

conformer  shape                                                                                                  ΔE (kcal/mol)
1          C1-C2-C3-C4 -109°; C1-C2-C9-C10 -1°; C12-C13-S14-O15 33°; C13-S14-N17-C18 -51°; S14-N17-C18-C19 -162°  0.00
2          C1-C2-C3-C4 6°; C1-C2-C9-C10 98°; C12-C13-S14-O15 -11°; C13-S14-N17-C18 -61°; S14-N17-C18-C19 -169°    0.26
3          C1-C2-C3-C4 30°; C1-C2-C9-C10 114°; C12-C13-S14-O15 -155°; C13-S14-N17-C18 65°; S14-N17-C18-C19 -94°   0.44
4          C1-C2-C3-C4 71°; C1-C2-C9-C10 -14°; C12-C13-S14-O15 -20°; C13-S14-N17-C18 89°; S14-N17-C18-C19 -84°    3.58
5          C1-C2-C3-C4 18°; C1-C2-C9-C10 103°; C12-C13-S14-O15 -147°; C13-S14-N17-C18 -64°; S14-N17-C18-C19 -90°  3.76

C[C@@H](c1ccccc1)c1cccc(S(=O)(=O)N[C@H]2CCS2)c1

conformer  shape                                                                                                 ΔE (kcal/mol)
1          C1-C2-C3-C4 24°; C1-C2-C9-C10 104°; C12-C13-S14-O15 -164°; C13-S14-N17-C18 55°; S14-N17-C18-C19 165°  0.00
2          C1-C2-C3-C4 58°; C1-C2-C9-C10 -17°; C12-C13-S14-O15 157°; C13-S14-N17-C18 -65°; S14-N17-C18-C19 92°   0.84
3          C1-C2-C3-C4 -157°; C1-C2-C9-C10 71°; C12-C13-S14-O15 134°; C13-S14-N17-C18 57°; S14-N17-C18-C19 166°  1.03
4          C1-C2-C3-C4 76°; C1-C2-C9-C10 6°; C12-C13-S14-O15 124°; C13-S14-N17-C18 79°; S14-N17-C18-C19 97°      3.55
5          C1-C2-C3-C4 74°; C1-C2-C9-C10 170°; C12-C13-S14-O15 136°; C13-S14-N17-C18 86°; S14-N17-C18-C19 82°    3.56

FC(F)(F)CCc1ccccn1

conformer  shape                                                ΔE (kcal/mol)
1          F1-C2-C5-C6 60°; C2-C5-C6-C7 176°; C5-C6-C7-C8 126°  0.00
2          F1-C2-C5-C6 63°; C2-C5-C6-C7 -73°; C5-C6-C7-C8 124°  0.37
3          F1-C2-C5-C6 176°; C2-C5-C6-C7 68°; C5-C6-C7-C8 65°   2.33